Isomers of C8H16BrN, calculated (gas phase, 298.15 K, machine-learned potential, ±0.8 kJ/mol)

{"isomer": "CC(C)[C@H]1C[C@@H](Br)CCN1", "relative_enthalpy_kj_per_mol": 0}
{"isomer": "CC(C)[C@H]1C[C@H](Br)CCN1", "relative_enthalpy_kj_per_mol": 1}